# Bond dissociation enthalpy by substituent, computed (isolated molecules, 298.15 K, ±1.8 kJ/mol)

substituent	molecule	product	bond dissociation enthalpy (kJ/mol)
dimethylphosphino	CP(C)C1=CC(B(O)O)C1	CP(C)C1=[C]C(B(O)O)C1 + [H]	462
acetyl	CC(=O)C1=CC(B(O)O)C1	CC(=O)C1=[C]C(B(O)O)C1 + [H]	463
H	OB(O)C1C=CC1	OB(O)C1[C]=CC1 + [H]	464
4-pyridyl	OB(O)C1C=C(c2ccncc2)C1	OB(O)C1[C]=C(c2ccncc2)C1 + [H]	464
4-cyanophenyl	N#Cc1ccc(C2=CC(B(O)O)C2)cc1	N#Cc1ccc(C2=[C]C(B(O)O)C2)cc1 + [H]	464
cyanomethyl	N#CCC1=CC(B(O)O)C1	N#CCC1=[C]C(B(O)O)C1 + [H]	465
chloromethyl	OB(O)C1C=C(CCl)C1	OB(O)C1[C]=C(CCl)C1 + [H]	466